Isomers of C16H24ClN3O2S (calculated, gas phase, 298.15 K, machine-learned potential, ±0.3 kcal/mol)

isomer: enthalpy above the lowest of these (kcal/mol)
C#C[C@@]12CC[C@@H](C(=O)OC)C[C@]13SCC[C@@H]3[C@H](Cl)CN[C@H]2NN: 0.0
C#C[C@@]12CC[C@H](C(=O)OC)C[C@@]13SCC[C@@H]3[C@@H](Cl)CN[C@@H]2NN: 2.4
C#C[C@@]12CC[C@@H](C(=O)OC)C[C@]13SCC[C@@H]3[C@@H](Cl)CN[C@@H]2NN: 4.5
C#C[C@@]12CC[C@@H](C(=O)OC)C[C@]13SCC[C@H]3[C@H](Cl)CN[C@H]2NN: 10.8